Reaction enthalpies from bond strengths, computed (gas phase, 298.15 K, bond dissociation enthalpies in kcal/mol, from a machine-learned potential, ±0.5 kcal/mol):

CSc1coc(Br)n1 + CCl -> CSC + Clc1coc(Br)n1
Broken: S-C in CSc1coc(Br)n1 92.1, C-Cl in CCl 83.6
Formed: S-C in CSC 72.8, C-Cl in Clc1coc(Br)n1 100.0
ΔH = 175.7 - 172.8 = 2.9 kcal/mol

CSc1coc(CO)n1 + Cl -> OCCl + CSc1cocn1
Broken: C-C in CSc1coc(CO)n1 107.9, Cl-H in Cl 103.0
Formed: C-Cl in OCCl 83.2, C-H in CSc1cocn1 118.3
ΔH = 210.9 - 201.5 = 9.4 kcal/mol